Conformers, calculated (gas phase, atoms numbered as in the SMILES, hydrogens last, ±0.4 kJ/mol):

C[C@@H]1C[C@H](O)C[C@@H](S(=O)(=O)c2cccc(Cl)c2CO)N1/C=N/O

conformer: shape | ΔE (kJ/mol)
- 1: C3-C4-O5-H31 168°; C6-C7-S8-O9 165°; C7-S8-C11-C12 105°; C15-C17-C18-O19 -82°; C17-C18-O19-H40 -113°; hydrogen bond O19-H···N22 1.84 Å | 0.0
- 2: C3-C4-O5-H31 67°; C6-C7-S8-O9 176°; C7-S8-C11-C12 114°; C15-C17-C18-O19 -75°; C17-C18-O19-H40 68° | 12.8
- 3: C3-C4-O5-H31 60°; C6-C7-S8-O9 42°; C7-S8-C11-C12 98°; C15-C17-C18-O19 -100°; C17-C18-O19-H40 -108°; hydrogen bond O19-H···N22 1.88 Å | 16.1
- 4: C3-C4-O5-H31 44°; C6-C7-S8-O9 -61°; C7-S8-C11-C12 88°; C15-C17-C18-O19 98°; C17-C18-O19-H40 78°; hydrogen bond O19-H···O10 2.03 Å | 21.2
- 5: C3-C4-O5-H31 -56°; C6-C7-S8-O9 -63°; C7-S8-C11-C12 79°; C15-C17-C18-O19 -63°; C17-C18-O19-H40 -49°; hydrogen bond O19-H···N22 1.90 Å | 22.5

CNc1nc(C(=O)OP(C)C)no1

- 1: C1-N2-C3-N4 12°; N4-C5-C6-O7 -2°; C5-C6-O8-P9 -173°; C6-O8-P9-C10 -77° | 0.0
- 2: C1-N2-C3-N4 167°; N4-C5-C6-O7 2°; C5-C6-O8-P9 173°; C6-O8-P9-C10 77° | 2.9
- 3: C1-N2-C3-N4 -13°; N4-C5-C6-O7 -180°; C5-C6-O8-P9 173°; C6-O8-P9-C10 77° | 3.0
- 4: C1-N2-C3-N4 168°; N4-C5-C6-O7 -179°; C5-C6-O8-P9 172°; C6-O8-P9-C10 77° | 5.7

OCC1(O[C@@H]2CCCCS2)CCCCC1

- 1: H16-O1-C2-C3 78°; O1-C2-C3-O4 -60°; C2-C3-O4-C5 -55°; C3-O4-C5-C6 -141°; C2 on C3 equatorial; O4 on C3 axial; O4 on C5 axial | 0.0
- 2: H16-O1-C2-C3 77°; O1-C2-C3-O4 -61°; C2-C3-O4-C5 -56°; C3-O4-C5-C6 -139°; C2 on C3 axial; O4 on C3 equatorial; O4 on C5 axial | 4.6
- 3: H16-O1-C2-C3 -40°; O1-C2-C3-O4 53°; C2-C3-O4-C5 74°; C3-O4-C5-C6 -138°; C2 on C3 axial; O4 on C3 equatorial; O4 on C5 axial; hydrogen bond O1-H···O4 2.21 Å | 13.6
- 4: H16-O1-C2-C3 34°; O1-C2-C3-O4 -82°; C2-C3-O4-C5 23°; C3-O4-C5-C6 -165°; C2 on C3 equatorial; O4 on C3 axial; O4 on C5 axial | 18.5
- 5: H16-O1-C2-C3 35°; O1-C2-C3-O4 -85°; C2-C3-O4-C5 28°; C3-O4-C5-C6 -168°; C2 on C3 axial; O4 on C3 equatorial; O4 on C5 axial | 20.6

Brc1cc(-c2cccs2)n[nH]1

- 1: C3-C4-C5-C6 0° | 0.0
- 2: C3-C4-C5-C6 179° | 1.9

Cc1ccc(/C=C/c2ccc([N+](=O)[O-])cc2)cc1

- 1: C4-C5-C6-C7 -172°; C6-C7-C8-C9 7°; C10-C11-N12-O13 -180° | 0.0
- 2: C4-C5-C6-C7 -176°; C6-C7-C8-C9 7°; C10-C11-N12-O13 0° | 0.1

Cc1ccc(/C=C\c2ccc([N+](=O)[O-])cc2)cc1

- 1: C4-C5-C6-C7 142°; C6-C7-C8-C9 -40°; C10-C11-N12-O13 -179° | 0.0
- 2: C4-C5-C6-C7 41°; C6-C7-C8-C9 37°; C10-C11-N12-O13 0° | 0.1
- 3: C4-C5-C6-C7 40°; C6-C7-C8-C9 41°; C10-C11-N12-O13 -180° | 0.1